Calculated bond dissociation enthalpies (isolated molecules, 298.15 K, machine-learned potential, ±0.5 kcal/mol)

**COCCC(C)[N+](=O)[O-]**

bond,radicals formed,bond dissociation enthalpy (kcal/mol)
C-O,[CH3] + CC(CC[O])[N+](=O)[O-],84.8
C-O,C[O] + [CH2]CC(C)[N+](=O)[O-],86.9
C-C,[CH2]OC + [CH2]C(C)[N+](=O)[O-],89.0
C-C,[CH2]COC + C[CH][N+](=O)[O-],88.5
C-C,COCC[CH][N+](=O)[O-] + [CH3],88.5
C-H,[CH2]OCCC(C)[N+](=O)[O-] + [H],98.4
C-H,CO[CH]CC(C)[N+](=O)[O-] + [H],95.3
C-H,COC[CH]C(C)[N+](=O)[O-] + [H],100.8
C-H,COCC[C](C)[N+](=O)[O-] + [H],93.5
C-H,[CH2]C(CCOC)[N+](=O)[O-] + [H],103.1
C-N,C[CH]CCOC + O=[N+][O-],63.8

**COCCC(C)c1ccccc1**

bond,radicals formed,bond dissociation enthalpy (kcal/mol)
C-O,[CH3] + CC(CC[O])c1ccccc1,84.0
C-O,C[O] + [CH2]CC(C)c1ccccc1,86.8
C-C,[CH2]OC + [CH2]C(C)c1ccccc1,87.8
C-C,[CH2]COC + C[CH]c1ccccc1,78.1
C-C,COCC[CH]c1ccccc1 + [CH3],78.4
C-C,C[CH]CCOC + [c]1ccccc1,102.1
C-H,[CH2]OCCC(C)c1ccccc1 + [H],97.1
C-H,CO[CH]CC(C)c1ccccc1 + [H],95.3
C-H,COC[CH]C(C)c1ccccc1 + [H],100.5
C-H,COCC[C](C)c1ccccc1 + [H],88.0
C-H,[CH2]C(CCOC)c1ccccc1 + [H],101.4
C-H,COCCC(C)c1[c]cccc1 + [H],111.8
C-H,COCCC(C)c1c[c]ccc1 + [H],112.3
C-H,COCCC(C)c1cc[c]cc1 + [H],112.8